# Conformers, calculated (gas phase, atoms numbered as in the SMILES, hydrogens last, machine-learned potential, ±0.004 eV)

## O=C(Cc1ccc(Cl)cc1)O/N=C\Cl

{"conformer": "1", "shape": "O1-C2-C3-C4 101°; C2-C3-C4-C5 89°; O1-C2-O11-N12 -2°; C2-O11-N12-C13 -177°", "delta_e_ev": 0.000}
{"conformer": "2", "shape": "O1-C2-C3-C4 -97°; C2-C3-C4-C5 -94°; O1-C2-O11-N12 2°; C2-O11-N12-C13 178°", "delta_e_ev": 0.001}
{"conformer": "3", "shape": "O1-C2-C3-C4 -88°; C2-C3-C4-C5 -106°; O1-C2-O11-N12 2°; C2-O11-N12-C13 180°", "delta_e_ev": 0.004}
{"conformer": "4", "shape": "O1-C2-C3-C4 -20°; C2-C3-C4-C5 67°; O1-C2-O11-N12 -1°; C2-O11-N12-C13 -179°", "delta_e_ev": 0.025}
{"conformer": "5", "shape": "O1-C2-C3-C4 -42°; C2-C3-C4-C5 68°; O1-C2-O11-N12 -1°; C2-O11-N12-C13 -180°", "delta_e_ev": 0.025}

## O=C(Cc1ccc(F)cc1)O/N=C\C(F)F

{"conformer": "1", "shape": "O1-C2-C3-C4 121°; C2-C3-C4-C5 -85°; O1-C2-O11-N12 4°; C2-O11-N12-C13 -165°; N12-C13-C14-F15 -80°", "delta_e_ev": 0.000}
{"conformer": "2", "shape": "O1-C2-C3-C4 -101°; C2-C3-C4-C5 -121°; O1-C2-O11-N12 -178°; C2-O11-N12-C13 -175°; N12-C13-C14-F15 -105°", "delta_e_ev": 0.018}
{"conformer": "3", "shape": "O1-C2-C3-C4 -98°; C2-C3-C4-C5 -116°; O1-C2-O11-N12 -178°; C2-O11-N12-C13 -176°; N12-C13-C14-F15 128°", "delta_e_ev": 0.020}
{"conformer": "4", "shape": "O1-C2-C3-C4 -102°; C2-C3-C4-C5 58°; O1-C2-O11-N12 -177°; C2-O11-N12-C13 -175°; N12-C13-C14-F15 -144°", "delta_e_ev": 0.021}

## O=C(Cc1ccc(F)cc1)O/N=C/CCO

{"conformer": "1", "shape": "O1-C2-C3-C4 -87°; C2-C3-C4-C5 64°; O1-C2-O11-N12 -3°; C2-O11-N12-C13 159°; N12-C13-C14-C15 -3°; hydrogen bond O16-H···N12 2.19 Å", "delta_e_ev": 0.000}
{"conformer": "2", "shape": "O1-C2-C3-C4 -91°; C2-C3-C4-C5 69°; O1-C2-O11-N12 -3°; C2-O11-N12-C13 160°; N12-C13-C14-C15 -3°; hydrogen bond O16-H···N12 2.19 Å", "delta_e_ev": 0.000}
{"conformer": "3", "shape": "O1-C2-C3-C4 -87°; C2-C3-C4-C5 -122°; O1-C2-O11-N12 -3°; C2-O11-N12-C13 160°; N12-C13-C14-C15 -4°; hydrogen bond O16-H···N12 2.19 Å", "delta_e_ev": 0.001}
{"conformer": "4", "shape": "O1-C2-C3-C4 37°; C2-C3-C4-C5 113°; O1-C2-O11-N12 6°; C2-O11-N12-C13 -163°; N12-C13-C14-C15 2°; hydrogen bond O16-H···N12 2.20 Å", "delta_e_ev": 0.016}
{"conformer": "5", "shape": "O1-C2-C3-C4 7°; C2-C3-C4-C5 88°; O1-C2-O11-N12 5°; C2-O11-N12-C13 -168°; N12-C13-C14-C15 4°; hydrogen bond O16-H···N12 2.20 Å", "delta_e_ev": 0.027}

## O=C(Cc1ccc(F)cc1)O/N=C\CCO

{"conformer": "1", "shape": "O1-C2-C3-C4 -124°; C2-C3-C4-C5 -115°; O1-C2-O11-N12 -10°; C2-O11-N12-C13 108°; N12-C13-C14-C15 -102°; hydrogen bond O16-H···O1 2.09 Å", "delta_e_ev": 0.000}
{"conformer": "2", "shape": "O1-C2-C3-C4 24°; C2-C3-C4-C5 58°; O1-C2-O11-N12 13°; C2-O11-N12-C13 -112°; N12-C13-C14-C15 96°; hydrogen bond O16-H···O1 2.08 Å", "delta_e_ev": 0.023}
{"conformer": "3", "shape": "O1-C2-C3-C4 -115°; C2-C3-C4-C5 74°; O1-C2-O11-N12 -1°; C2-O11-N12-C13 158°; N12-C13-C14-C15 -77°", "delta_e_ev": 0.046}
{"conformer": "4", "shape": "O1-C2-C3-C4 162°; C2-C3-C4-C5 -81°; O1-C2-O11-N12 3°; C2-O11-N12-C13 -169°; N12-C13-C14-C15 -79°", "delta_e_ev": 0.052}
{"conformer": "5", "shape": "O1-C2-C3-C4 -101°; C2-C3-C4-C5 59°; O1-C2-O11-N12 -177°; C2-O11-N12-C13 -172°; N12-C13-C14-C15 -83°", "delta_e_ev": 0.057}

## O=C(Cc1ccc(F)cc1)O/N=C/F

{"conformer": "1", "shape": "O1-C2-C3-C4 101°; C2-C3-C4-C5 -60°; O1-C2-O11-N12 178°; C2-O11-N12-C13 169°", "delta_e_ev": 0.000}
{"conformer": "2", "shape": "O1-C2-C3-C4 -97°; C2-C3-C4-C5 -113°; O1-C2-O11-N12 -179°; C2-O11-N12-C13 -176°", "delta_e_ev": 0.002}
{"conformer": "3", "shape": "O1-C2-C3-C4 -90°; C2-C3-C4-C5 -112°; O1-C2-O11-N12 0°; C2-O11-N12-C13 170°", "delta_e_ev": 0.004}
{"conformer": "4", "shape": "O1-C2-C3-C4 -90°; C2-C3-C4-C5 71°; O1-C2-O11-N12 2°; C2-O11-N12-C13 177°", "delta_e_ev": 0.004}

## O=C(Cc1ccc(F)cc1)O/N=C\F

{"conformer": "1", "shape": "O1-C2-C3-C4 93°; C2-C3-C4-C5 101°; O1-C2-O11-N12 -2°; C2-O11-N12-C13 -180°", "delta_e_ev": 0.000}
{"conformer": "2", "shape": "O1-C2-C3-C4 -89°; C2-C3-C4-C5 -95°; O1-C2-O11-N12 3°; C2-O11-N12-C13 -179°", "delta_e_ev": 0.001}
{"conformer": "3", "shape": "O1-C2-C3-C4 -47°; C2-C3-C4-C5 67°; O1-C2-O11-N12 -1°; C2-O11-N12-C13 -179°", "delta_e_ev": 0.019}
{"conformer": "4", "shape": "O1-C2-C3-C4 34°; C2-C3-C4-C5 109°; O1-C2-O11-N12 3°; C2-O11-N12-C13 -179°", "delta_e_ev": 0.019}